Electron affinities of radicals (computed, isolated molecules, 298.15 K, from a machine-learned potential, ±0.5 kcal/mol)

| radical | anion | electron affinity (kcal/mol) |
| --- | --- | --- |
| [NH]c1ccc(CC(=O)C(=O)O)cc1 | [NH-]c1ccc(CC(=O)C(=O)O)cc1 | 49.4 |
| Nc1ccc([CH]C(=O)C(=O)O)cc1 | Nc1ccc([CH-]C(=O)C(=O)O)cc1 | 61.1 |
| NC[CH]C(=O)C(=O)O | NC[CH-]C(=O)C(=O)O | 66.5 |
| O=C(O)C(=O)[CH]B(O)O | O=C(O)C(=O)[CH-]B(O)O | 78.7 |
| N#Cc1ccc([CH]C(=O)C(=O)O)cc1 | N#Cc1ccc([CH-]C(=O)C(=O)O)cc1 | 80.0 |
| [O]B(O)CC(=O)C(=O)O | O=C(O)C(=O)CB([O-])O | 86.1 |
| [O]C(=O)C(=O)CB(O)O | O=C([O-])C(=O)CB(O)O | 106.6 |